## Binding of pairs of molecules, computed (isolated molecules, best geometry found, against the relaxed molecules far apart, ±0.004 eV)

pair: interaction energy (eV)
hydrogen cyanide (C#N) with chlorine (ClCl): -0.114
NC1=NCCO1 with formaldehyde (C=O): -0.332
NCCC1CC1 with acetone (CC(C)=O): -0.210
chloromethane (CCl) with aniline (Nc1ccccc1): -0.198
C=C(C)CCC with formamide (NC=O): -0.225
thiophene (c1ccsc1) with aniline (Nc1ccccc1): -0.204
tetramethylammonium (C[N+](C)(C)C) with [SiH4]: -0.118
acetonitrile (CC#N) with phenol (Oc1ccccc1): -0.305
2-pyridone (O=c1cccc[nH]1) with sulfur dioxide (O=S=O): -0.414
ammonia (N) with nitromethane (C[N+](=O)[O-]): -0.227
CN(C)CCCl with acetamide (CC(N)=O): -0.286
C=CC/C=N/C with water (O): -0.325

5
C#N and ClCl, interaction energy -0.114 eV
C 0.08 0.60 1.94
N 0.03 0.27 0.84
H 0.13 0.92 2.96
Cl -0.08 -0.59 -1.92
Cl -0.16 -1.19 -3.82

16
NC1=NCCO1 and C=O, interaction energy -0.332 eV
N -0.39 -0.90 1.55
C -0.08 0.18 0.79
N -0.08 0.26 -0.48
C 0.17 1.67 -0.79
C 0.63 2.27 0.54
O 0.21 1.29 1.52
H -0.43 -1.78 1.07
H -0.03 -0.90 2.48
H -0.75 2.14 -1.15
H 0.93 1.77 -1.56
H 1.72 2.36 0.61
H 0.17 3.22 0.79
C -0.52 -2.88 -1.36
O -0.50 -3.30 -0.23
H -0.58 -3.58 -2.21
H -0.48 -1.81 -1.57